Calculated bond strengths (gas phase, 298.15 K, machine-learned potential, ±0.6 kcal/mol)

CC(=O)OC(CCS)CC(F)(F)F:

| bond | radicals formed | bond dissociation enthalpy (kcal/mol) |
| --- | --- | --- |
| C-S | [CH2]CC(CC(F)(F)F)OC(C)=O + [SH] | 74.1 |
| C-C | [CH2]C(CC(F)(F)F)OC(C)=O + [CH2]S | 84.5 |
| S-H | CC(=O)OC(CC[S])CC(F)(F)F + [H] | 87.0 |
| C-C | CC(=O)O[CH]CC(F)(F)F + [CH2]CS | 87.7 |
| C-O | CC([O])=O + FC(F)(F)C[CH]CCS | 88.3 |
| C-C | CC(=O)O[CH]CCS + [CH2]C(F)(F)F | 90.5 |
| C-H | CC(=O)OC(C[CH]S)CC(F)(F)F + [H] | 93.9 |
| C-C | [CH3] + O=[C]OC(CCS)CC(F)(F)F | 95.3 |
| C-H | [CH2]C(=O)OC(CCS)CC(F)(F)F + [H] | 98.8 |
| C-H | CC(=O)O[C](CCS)CC(F)(F)F + [H] | 98.8 |
| C-O | C[C]=O + [O]C(CCS)CC(F)(F)F | 99.5 |
| C-H | CC(=O)OC([CH]CS)CC(F)(F)F + [H] | 99.6 |
| C-C | [CH2]C(CCS)OC(C)=O + F[C](F)F | 100.3 |
| C-H | CC(=O)OC([CH]C(F)(F)F)CCS + [H] | 103.2 |
| C-F | CC(=O)OC(CCS)C[C](F)F + [F] | 127.1 |

CC(=O)OC(CCS)CC1CC1:

| bond | radicals formed | bond dissociation enthalpy (kcal/mol) |
| --- | --- | --- |
| C-S | [CH2]CC(CC1CC1)OC(C)=O + [SH] | 75.2 |
| C-C | [CH2]C(CC1CC1)OC(C)=O + [CH2]S | 84.3 |
| C-C | CC(=O)O[CH]CCS + [CH2]C1CC1 | 86.7 |
| S-H | CC(=O)OC(CC[S])CC1CC1 + [H] | 87.0 |
| C-C | CC(=O)O[CH]CC1CC1 + [CH2]CS | 88.7 |
| C-O | CC([O])=O + SCC[CH]CC1CC1 | 90.6 |
| C-C | [CH3] + O=[C]OC(CCS)CC1CC1 | 93.9 |
| C-H | CC(=O)OC(C[CH]S)CC1CC1 + [H] | 94.0 |
| C-H | CC(=O)OC([CH]C1CC1)CCS + [H] | 97.1 |
| C-H | [CH2]C(=O)OC(CCS)CC1CC1 + [H] | 97.2 |
| C-H | CC(=O)OC([CH]CS)CC1CC1 + [H] | 97.6 |
| C-H | CC(=O)O[C](CCS)CC1CC1 + [H] | 99.0 |
| C-C | [CH2]C(CCS)OC(C)=O + [CH]1CC1 | 99.8 |
| C-O | C[C]=O + [O]C(CCS)CC1CC1 | 100.1 |
| C-H | CC(=O)OC(CCS)C[C]1CC1 + [H] | 106.1 |
| C-H | CC(=O)OC(CCS)CC1[CH]C1 + [H] | 108.8 |

CC(=O)OC(CO)CCC(C)(C)C:

| bond | radicals formed | bond dissociation enthalpy (kcal/mol) |
| --- | --- | --- |
| C-C | [CH2]CC(CO)OC(C)=O + C[C](C)C | 86.3 |
| C-C | CC(=O)O[CH]CCC(C)(C)C + [CH2]O | 86.4 |
| C-C | C[C](C)CCC(CO)OC(C)=O + [CH3] | 87.0 |
| C-C | CC(=O)O[CH]CO + [CH2]CC(C)(C)C | 89.2 |
| C-C | [CH2]C(CO)OC(C)=O + [CH2]C(C)(C)C | 89.7 |
| C-O | CC([O])=O + CC(C)(C)CC[CH]CO | 91.0 |
| C-H | CC(=O)OC([CH]O)CCC(C)(C)C + [H] | 91.2 |
| C-C | [CH3] + CC(C)(C)CCC(CO)O[C]=O | 93.5 |
| C-O | [CH2]C(CCC(C)(C)C)OC(C)=O + [OH] | 95.0 |
| C-H | CC(=O)O[C](CO)CCC(C)(C)C + [H] | 97.6 |
| C-H | [CH2]C(=O)OC(CO)CCC(C)(C)C + [H] | 98.2 |
| C-H | CC(=O)OC([CH]CC(C)(C)C)CO + [H] | 98.4 |
| C-H | CC(=O)OC(CO)C[CH]C(C)(C)C + [H] | 98.7 |
| C-O | C[C]=O + CC(C)(C)CCC([O])CO | 100.0 |
| C-H | [CH2]C(C)(C)CCC(CO)OC(C)=O + [H] | 101.7 |
| O-H | CC(=O)OC(C[O])CCC(C)(C)C + [H] | 105.4 |

CC(=O)OC(CO)CCC=O:

| bond | radicals formed | bond dissociation enthalpy (kcal/mol) |
| --- | --- | --- |
| C-C | [CH2]C(CO)OC(C)=O + [CH2]C=O | 84.2 |
| C-C | [CH2]CC(CO)OC(C)=O + [CH]=O | 84.8 |
| C-C | CC(=O)O[CH]CCC=O + [CH2]O | 87.2 |
| C-H | CC(=O)OC(CO)CC[C]=O + [H] | 89.7 |
| C-H | CC(=O)OC(CO)C[CH]C=O + [H] | 89.8 |
| C-C | CC(=O)O[CH]CO + [CH2]CC=O | 90.4 |
| C-O | CC([O])=O + O=CCC[CH]CO | 90.6 |
| C-H | CC(=O)OC([CH]O)CCC=O + [H] | 91.5 |
| C-C | [CH3] + O=[C]OC(CO)CCC=O | 94.4 |
| C-O | [CH2]C(CCC=O)OC(C)=O + [OH] | 95.4 |
| C-O | C[C]=O + [O]C(CO)CCC=O | 98.4 |
| C-H | CC(=O)O[C](CO)CCC=O + [H] | 98.6 |
| C-H | [CH2]C(=O)OC(CO)CCC=O + [H] | 98.8 |
| C-H | CC(=O)OC([CH]CC=O)CO + [H] | 99.2 |
| O-H | CC(=O)OC(C[O])CCC=O + [H] | 106.4 |

CC(=O)OCC(CCC#N)C(C)=O:

| bond | radicals formed | bond dissociation enthalpy (kcal/mol) |
| --- | --- | --- |
| C-C | [CH2]OC(C)=O + CC(=O)[CH]CCC#N | 81.6 |
| C-C | CC(=O)OC[CH]CCC#N + C[C]=O | 82.8 |
| C-C | [CH2]C(COC(C)=O)C(C)=O + [CH2]C#N | 84.6 |
| C-C | CC(=O)[CH]COC(C)=O + [CH2]CC#N | 84.8 |
| C-C | CC(=O)OCC([C]=O)CCC#N + [CH3] | 86.4 |
| C-O | CC([O])=O + [CH2]C(CCC#N)C(C)=O | 88.7 |
| C-H | CC(=O)OC[C](CCC#N)C(C)=O + [H] | 92.0 |
| C-H | CC(=O)OCC(C[CH]C#N)C(C)=O + [H] | 93.3 |
| C-C | [CH3] + CC(=O)C(CCC#N)CO[C]=O | 96.1 |
| C-H | CC(=O)O[CH]C(CCC#N)C(C)=O + [H] | 98.1 |
| C-H | [CH2]C(=O)C(CCC#N)COC(C)=O + [H] | 98.2 |
| C-H | [CH2]C(=O)OCC(CCC#N)C(C)=O + [H] | 99.2 |
| C-H | CC(=O)OCC([CH]CC#N)C(C)=O + [H] | 100.1 |
| C-O | C[C]=O + CC(=O)C(C[O])CCC#N | 101.0 |
| C-C | [CH2]CC(COC(C)=O)C(C)=O + [C]#N | 122.0 |

CC(=O)OCC(CCC(=O)O)N(C)C:

| bond | radicals formed | bond dissociation enthalpy (kcal/mol) |
| --- | --- | --- |
| C-N | CC(=O)OC[CH]CCC(=O)O + C[N]C | 78.4 |
| C-N | C[N]C(CCC(=O)O)COC(C)=O + [CH3] | 78.7 |
| C-C | CC(=O)OC[CH]N(C)C + [CH2]CC(=O)O | 79.5 |
| C-C | [CH2]OC(C)=O + CN(C)[CH]CCC(=O)O | 80.9 |
| C-C | [CH2]C(COC(C)=O)N(C)C + [CH2]C(=O)O | 87.0 |
| C-O | CC([O])=O + [CH2]C(CCC(=O)O)N(C)C | 88.9 |
| C-H | [CH2]N(C)C(CCC(=O)O)COC(C)=O + [H] | 91.7 |
| C-H | CC(=O)OC[C](CCC(=O)O)N(C)C + [H] | 91.7 |
| C-C | [CH2]CC(COC(C)=O)N(C)C + O=[C]O | 93.4 |
| C-H | CC(=O)OCC(C[CH]C(=O)O)N(C)C + [H] | 94.1 |
| C-C | [CH3] + CN(C)C(CCC(=O)O)CO[C]=O | 94.3 |
| C-O | C[C]=O + CN(C)C(C[O])CCC(=O)O | 97.4 |
| C-H | CC(=O)OCC([CH]CC(=O)O)N(C)C + [H] | 97.4 |
| C-H | CC(=O)O[CH]C(CCC(=O)O)N(C)C + [H] | 98.2 |
| C-H | [CH2]C(=O)OCC(CCC(=O)O)N(C)C + [H] | 98.5 |
| O-H | CC(=O)OCC(CCC([O])=O)N(C)C + [H] | 109.1 |
| C-O | CC(=O)OCC(CC[C]=O)N(C)C + [OH] | 109.4 |

CC(=O)OCC(CCO)S(C)(=O)=O:

| bond | radicals formed | bond dissociation enthalpy (kcal/mol) |
| --- | --- | --- |
| C-S | CC(=O)OC[CH]CCO + C[S](=O)=O | 70.8 |
| C-S | CC(=O)OCC(CCO)[S](=O)=O + [CH3] | 70.9 |
| C-C | [CH2]C(COC(C)=O)S(C)(=O)=O + [CH2]O | 86.9 |
| C-O | CC([O])=O + [CH2]C(CCO)S(C)(=O)=O | 87.2 |
| C-C | [CH2]OC(C)=O + CS(=O)(=O)[CH]CCO | 87.6 |
| C-C | CC(=O)OC[CH]S(C)(=O)=O + [CH2]CO | 91.8 |
| C-H | CC(=O)OCC(C[CH]O)S(C)(=O)=O + [H] | 93.8 |
| C-C | [CH3] + CS(=O)(=O)C(CCO)CO[C]=O | 94.8 |
| C-O | [CH2]CC(COC(C)=O)S(C)(=O)=O + [OH] | 95.2 |
| C-H | CC(=O)OC[C](CCO)S(C)(=O)=O + [H] | 96.2 |
| C-H | CC(=O)O[CH]C(CCO)S(C)(=O)=O + [H] | 96.4 |
| C-H | CC(=O)OCC([CH]CO)S(C)(=O)=O + [H] | 96.6 |
| C-H | [CH2]C(=O)OCC(CCO)S(C)(=O)=O + [H] | 99.3 |
| C-O | C[C]=O + CS(=O)(=O)C(C[O])CCO | 99.4 |
| C-H | [CH2]S(=O)(=O)C(CCO)COC(C)=O + [H] | 104.6 |
| O-H | CC(=O)OCC(CC[O])S(C)(=O)=O + [H] | 106.5 |

CC(=O)OCC(CCO)[N+](=O)[O-]:

| bond | radicals formed | bond dissociation enthalpy (kcal/mol) |
| --- | --- | --- |
| C-N | CC(=O)OC[CH]CCO + O=[N+][O-] | 60.3 |
| C-C | [CH2]OC(C)=O + O=[N+]([O-])[CH]CCO | 85.8 |
| C-C | [CH2]C(COC(C)=O)[N+](=O)[O-] + [CH2]O | 87.3 |
| C-O | CC([O])=O + [CH2]C(CCO)[N+](=O)[O-] | 88.4 |
| C-C | CC(=O)OC[CH][N+](=O)[O-] + [CH2]CO | 90.6 |
| C-O | [CH2]CC(COC(C)=O)[N+](=O)[O-] + [OH] | 94.1 |
| C-H | CC(=O)OCC(C[CH]O)[N+](=O)[O-] + [H] | 95.1 |
| C-H | CC(=O)OC[C](CCO)[N+](=O)[O-] + [H] | 95.2 |
| C-C | [CH3] + O=[C]OCC(CCO)[N+](=O)[O-] | 95.3 |
| C-H | CC(=O)O[CH]C(CCO)[N+](=O)[O-] + [H] | 97.7 |
| C-H | [CH2]C(=O)OCC(CCO)[N+](=O)[O-] + [H] | 98.7 |
| C-O | C[C]=O + [O]CC(CCO)[N+](=O)[O-] | 100.1 |
| C-H | CC(=O)OCC([CH]CO)[N+](=O)[O-] + [H] | 100.8 |
| O-H | CC(=O)OCC(CC[O])[N+](=O)[O-] + [H] | 105.1 |